Relaxed molecules: calculated positions (pm); atoms in no particular order

atom x y z
C1 -16.8 45.1 144.4
C2 59.5 70.5 16.1
C3 111.5 -42.9 -69.1
H4 53.7 34.3 226.9
H5 207.9 -28.6 -115.6
H6 -231.5 -259.4 129.2
H7 32.7 95.8 -299.4
H8 122.7 158.2 18.8
H9 -100.0 0.9 -119.5
O10 24.8 140.8 -215.2
H11 -79.4 131.6 167.1
C12 -101.4 -74.0 139.6
C13 -0.8 44.3 -117.1
C14 -170.3 -172.7 133.4
H15 87.2 -143.8 -39.3

Bonds of each atom but hydrogen, with their lengths:
C1: C2 151.4, H4 109.1, H11 109.2, C12 146.2
C2: C1 151.4, C3 151.1, H8 108.1, C13 148.5
C3: C2 151.1, H5 108.0, C13 150.1, H15 108.0
O10: H7 95.8, C13 140.0
C12: C1 146.2, C14 120.5
C13: C2 148.5, C3 150.1, H9 108.3, O10 140.0
C14: H6 106.2, C12 120.5

Triple bond: C12#C14

SMILES: C#CC[C@H]1C[C@@H]1O

Atoms in the order of the SMILES: C14, C12, C1, C2, C3, C13, O10


atom x y z
C1 16.5 178.1 -213.2
C2 53.0 -145.9 218.0
C3 99.6 -323.7 376.3
H4 111.8 -14.6 -259.9
C5 60.5 -18.4 -58.3
H6 84.7 225.5 -283.9
H7 101.4 -205.2 141.6
H8 -117.9 109.2 -367.8
H9 -191.3 32.2 -159.9
C10 45.8 -196.0 342.9
H11 -1.4 -140.6 422.9
C12 -122.0 170.2 -277.0
H13 101.1 -118.4 -50.3
C14 -0.9 -16.6 183.5
H15 -48.0 38.5 264.1
O16 -219.1 120.1 -187.1
N17 143.0 -427.4 404.8
C18 67.8 41.9 -178.4
H19 10.6 242.3 -125.3
C20 3.0 40.6 61.1
H21 -155.7 269.8 -304.9
H22 -42.4 138.2 50.6

Bonds of each atom but hydrogen, with their lengths:
C1: H6 109.1, C12 152.7, C18 149.6, H19 109.0
C2: H7 108.1, C10 134.8, C14 144.3
C3: C10 142.5, N17 116.0
C5: H13 108.2, C18 134.6, C20 145.1
C10: C2 134.8, C3 142.5, H11 108.2
C12: C1 152.7, H8 109.5, O16 141.5, H21 108.8
C14: C2 144.3, H15 108.4, C20 135.2
O16: H9 96.1, C12 141.5
N17: C3 116.0
C18: C1 149.6, H4 108.5, C5 134.6
C20: C5 145.1, C14 135.2, H22 108.2

Double bonds: C2=C10, C5=C18, C14=C20
Triple bond: C3#N17

C10=C2 E: C3 and C14 on opposite sides
C14=C20 Z: C2 and C5 on the same side
C5=C18 Z: C20 and C1 on the same side

SMILES: N#C/C=C/C=C\C=C/CCO

Atoms in the order of the SMILES: N17, C3, C10, C2, C14, C20, C5, C18, C1, C12, O16


atom x y z
H1 11.2 102.3 233.2
H2 139.5 -231.1 -50.0
H3 78.1 -180.6 -207.4
O4 195.3 -45.6 -101.6
C5 -33.2 -106.1 -40.8
C6 32.7 69.9 131.6
H7 139.6 56.6 118.3
H8 4.2 -139.9 166.4
O9 -129.3 231.3 71.6
H10 -144.9 -53.1 134.0
H11 153.8 38.6 -123.9
O12 -237.4 -100.9 -181.5
C13 -141.5 -102.2 -115.6
H14 -153.8 292.6 1.1
C15 -40.6 -62.9 103.5
C16 96.8 -147.1 -105.0
C17 -13.0 174.6 34.6
O18 42.4 203.4 -68.8

Bonds of each atom but hydrogen, with their lengths:
O4: H11 96.5, C16 141.5
C5: C13 131.7, C15 150.8, C16 150.7
C6: H1 108.8, H7 108.5, C15 154.3, C17 149.9
O9: H14 96.6, C17 134.6
O12: C13 116.4
C13: C5 131.7, O12 116.4
C15: C5 150.8, C6 154.3, H8 109.1, H10 109.1
C16: H2 109.1, H3 109.4, O4 141.5, C5 150.7
C17: C6 149.9, O9 134.6, O18 120.8
O18: C17 120.8

Double bonds: C5=C13, O12=C13, C17=O18

SMILES: O=C=C(CO)CCC(=O)O

Atoms in the order of the SMILES: O12, C13, C5, C16, O4, C15, C6, C17, O18, O9


atom x y z
C1 -95.6 -94.2 42.2
C2 128.9 18.7 -215.6
H3 -184.9 86.2 -270.3
C4 31.7 -19.2 243.1
H5 -5.3 -134.2 -3.7
H6 -154.2 62.8 175.8
H7 -142.1 -174.7 99.4
H8 -5.7 -94.4 312.0
C9 -116.0 55.8 -191.6
H10 213.1 -34.8 -257.2
H11 -87.5 144.7 -135.5
H12 -15.9 -95.2 -315.7
H13 150.2 99.5 -146.7
C14 -61.5 23.2 133.8
H15 219.5 -8.0 338.2
C16 3.6 -12.9 -248.0
S17 -215.3 -54.8 -86.9
C18 155.7 26.9 258.5
H19 196.1 101.6 191.5
H20 -15.0 103.2 76.1

Bonds of each atom but hydrogen, with their lengths:
C1: H5 108.9, H7 109.2, C14 152.8, S17 180.4
C2: H10 108.1, H13 108.3, C16 133.2
C4: H8 108.6, C14 149.8, C18 133.2
C9: H3 108.9, H11 108.9, C16 149.0, S17 181.8
C14: C1 152.8, C4 149.8, H6 109.2, H20 109.0
C16: C2 133.2, C9 149.0, H12 108.3
S17: C1 180.4, C9 181.8
C18: C4 133.2, H15 107.9, H19 108.2

Double bonds: C2=C16, C4=C18

SMILES: C=CCCSCC=C

Atoms in the order of the SMILES: C18, C4, C14, C1, S17, C9, C16, C2